## Computed bonds broken and formed (gas phase, 298.15 K, bond dissociation enthalpies in kJ/mol, from a machine-learned potential, ±2 kJ/mol)

O=[N+]([O-])c1c[nH]c(S)n1 + N → N[N+](=O)[O-] + Sc1ncc[nH]1: ΔH 59 kJ/mol
  broken: N-C in O=[N+]([O-])c1c[nH]c(S)n1 318, N-H in N 449
  formed: N-N in N[N+](=O)[O-] 215, C-H in Sc1ncc[nH]1 493